## Computed proton affinities of CC(=O)OCC(C)CS (gas phase, 298.15 K, ±2 kJ/mol)

ion formed	atom	proton affinity (kJ/mol)
CC(=[OH+])OCC(C)CS	O	862
CC(=O)OCC(C)C[SH2+]	S	812
CC(=O)[OH+]CC(C)CS	O	796